Tautomeric equilibria, computed (isolated molecules, 298.15 K, from a machine-learned potential, ±2 kJ/mol)

| tautomer A | tautomer B | ΔH (A to B) (kJ/mol) | ΔG (A to B) (kJ/mol) |
| --- | --- | --- | --- |
| C#CC(Br)CCC=C(O)O | C#CC(Br)CCCC(=O)O | -98 | -101 |
| COc1cc(=N)cc[nH]1 | COc1cc(N)ccn1 | -84 | -83 |
| C#CCOC(O)C(=O)C(C)(C)C | C#CCOC(=O)C(O)C(C)(C)C | -53 | -52 |
| C#CCOC(O)=C(O)C(C)(C)C | C#CCOC(=O)C(O)C(C)(C)C | -119 | -118 |